Enthalpies of homolysis, calculated (gas phase, 298.15 K, from a machine-learned potential, ±2 kJ/mol)

N#CC1CCCC(C2CC2)N1

bond	radicals formed	enthalpy of homolysis (kJ/mol)
C-C	[C]#N + [CH]1CCCC(C2CC2)N1	474
C-C	N#CC1CCC[CH]N1 + [CH]1CC1	397
C-H	N#C[C]1CCCC(C2CC2)N1 + hydrogen atom, [H]	348
C-H	N#CC1[CH]CCC(C2CC2)N1 + hydrogen atom, [H]	425
C-H	N#CC1C[CH]CC(C2CC2)N1 + hydrogen atom, [H]	416
C-H	N#CC1CC[CH]C(C2CC2)N1 + hydrogen atom, [H]	422
C-H	N#CC1CCC[C](C2CC2)N1 + hydrogen atom, [H]	386
C-H	N#CC1CCCC([C]2CC2)N1 + hydrogen atom, [H]	451
C-H	N#CC1CCCC(C2[CH]C2)N1 + hydrogen atom, [H]	457
N-H	N#CC1CCCC(C2CC2)[N]1 + hydrogen atom, [H]	412

O=S(=O)(c1nnc[nH]1)c1nnco1

bond	radicals formed	enthalpy of homolysis (kJ/mol)
C-S	O=[S](=O)c1nnco1 + [c]1nnc[nH]1	354
C-S	O=[S](=O)c1nnc[nH]1 + [c]1nnco1	337
C-H	O=S(=O)(c1nn[c][nH]1)c1nnco1 + hydrogen atom, [H]	503
N-H	O=S(=O)(C1=NN=C[N]1)c1nnco1 + hydrogen atom, [H]	456
C-H	O=S(=O)(c1nnc[nH]1)c1nn[c]o1 + hydrogen atom, [H]	512

CN(C)N1CCN(CO)CC1

bond	radicals formed	enthalpy of homolysis (kJ/mol)
C-N	methyl radical, [CH3] + C[N]N1CCN(CO)CC1	267
N-N	C[N]C + OCN1CC[N]CC1	243
C-N	CN(C)N1CC[N]CC1 + [CH2]O	347
C-O	[CH2]N1CCN(N(C)C)CC1 + hydroxyl radical, [OH]	379
C-H	[CH2]N(C)N1CCN(CO)CC1 + hydrogen atom, [H]	388
C-H	CN(C)N1[CH]CN(CO)CC1 + hydrogen atom, [H]	390
C-H	CN(C)N1C[CH]N(CO)CC1 + hydrogen atom, [H]	392
C-H	CN(C)N1CCN([CH]O)CC1 + hydrogen atom, [H]	398
O-H	CN(C)N1CCN(C[O])CC1 + hydrogen atom, [H]	440

O=S(=O)(Nc1cnsc1)c1ccnnn1

bond	radicals formed	enthalpy of homolysis (kJ/mol)
N-S	O=[S](=O)c1ccnnn1 + [NH]c1cnsc1	271
C-N	[NH]S(=O)(=O)c1ccnnn1 + [c]1cnsc1	452
C-S	O=[S](=O)Nc1cnsc1 + [c]1ccnnn1	320
N-H	O=S(=O)([N]c1cnsc1)c1ccnnn1 + hydrogen atom, [H]	380
C-H	O=S(=O)(Nc1[c]nsc1)c1ccnnn1 + hydrogen atom, [H]	469
C-H	O=S(=O)(Nc1[c]snc1)c1ccnnn1 + hydrogen atom, [H]	496
C-H	O=S(=O)(Nc1cnsc1)c1[c]cnnn1 + hydrogen atom, [H]	477
C-H	O=S(=O)(Nc1cnsc1)c1c[c]nnn1 + hydrogen atom, [H]	454

OCCC=NCc1ccccc1

bond	radicals formed	enthalpy of homolysis (kJ/mol)
C-O	hydroxyl radical, [OH] + [CH2]CC=NCc1ccccc1	408
C-C	[CH2]O + [CH2]C=NCc1ccccc1	330
C-C	[CH2]CO + [CH]=NCc1ccccc1	393
C-N	[N]=CCCO + benzyl radical, [CH2]c1ccccc1	268
C-C	[CH2]N=CCCO + phenyl radical, [c]1ccccc1	382
O-H	[O]CCC=NCc1ccccc1 + hydrogen atom, [H]	454
C-H	O[CH]CC=NCc1ccccc1 + hydrogen atom, [H]	396
C-H	OC[CH]C=NCc1ccccc1 + hydrogen atom, [H]	374
C-H	OCC[C]=NCc1ccccc1 + hydrogen atom, [H]	408
C-H	OCCC=N[CH]c1ccccc1 + hydrogen atom, [H]	327
C-H	OCCC=NCc1[c]cccc1 + hydrogen atom, [H]	472
C-H	OCCC=NCc1c[c]ccc1 + hydrogen atom, [H]	471
C-H	OCCC=NCc1cc[c]cc1 + hydrogen atom, [H]	473

Cc1cc(N)cc(S)c1

bond	radicals formed	enthalpy of homolysis (kJ/mol)
C-C	methyl radical, [CH3] + Nc1c[c]cc(S)c1	431
C-N	Cc1c[c]cc(S)c1 + amino radical, [NH2]	435
C-S	Cc1c[c]cc(N)c1 + sulfanyl radical, [SH]	367
C-H	[CH2]c1cc(N)cc(S)c1 + hydrogen atom, [H]	376
C-H	Cc1[c]c(N)cc(S)c1 + hydrogen atom, [H]	476
N-H	Cc1cc([NH])cc(S)c1 + hydrogen atom, [H]	381
C-H	Cc1cc(N)[c]c(S)c1 + hydrogen atom, [H]	476
S-H	Cc1cc(N)cc([S])c1 + hydrogen atom, [H]	335
C-H	Cc1[c]c(S)cc(N)c1 + hydrogen atom, [H]	476

OC1CCN(Cc2ccccc2)CC1

bond	radicals formed	enthalpy of homolysis (kJ/mol)
C-O	hydroxyl radical, [OH] + [CH]1CCN(Cc2ccccc2)CC1	401
C-N	OC1CC[N]CC1 + benzyl radical, [CH2]c1ccccc1	292
C-C	[CH2]N1CCC(O)CC1 + phenyl radical, [c]1ccccc1	399
O-H	[O]C1CCN(Cc2ccccc2)CC1 + hydrogen atom, [H]	442
C-H	O[C]1CCN(Cc2ccccc2)CC1 + hydrogen atom, [H]	394
C-H	OC1[CH]CN(Cc2ccccc2)CC1 + hydrogen atom, [H]	425
C-H	OC1C[CH]N(Cc2ccccc2)CC1 + hydrogen atom, [H]	383
C-H	OC1CCN([CH]c2ccccc2)CC1 + hydrogen atom, [H]	354
C-H	OC1CCN(Cc2[c]cccc2)CC1 + hydrogen atom, [H]	471
C-H	OC1CCN(Cc2c[c]ccc2)CC1 + hydrogen atom, [H]	470
C-H	OC1CCN(Cc2cc[c]cc2)CC1 + hydrogen atom, [H]	472

FCC(=Cc1ccc(Cl)cc1)C1CC1

bond	radicals formed	enthalpy of homolysis (kJ/mol)
C-F	fluorine atom, [F] + [CH2]C(=Cc1ccc(Cl)cc1)C1CC1	396
C-C	[CH2]F + Clc1ccc(C=[C]C2CC2)cc1	405
C-C	[CH]=C(CF)C1CC1 + Clc1cc[c]cc1	489
C-Cl	FCC(=Cc1cc[c]cc1)C1CC1 + chlorine atom, [Cl]	406
C-C	FC[C]=Cc1ccc(Cl)cc1 + [CH]1CC1	454
C-H	F[CH]C(=Cc1ccc(Cl)cc1)C1CC1 + hydrogen atom, [H]	343
C-H	FCC(=[C]c1ccc(Cl)cc1)C1CC1 + hydrogen atom, [H]	428
C-H	FCC(=Cc1[c]cc(Cl)cc1)C1CC1 + hydrogen atom, [H]	468
C-H	FCC(=Cc1c[c]c(Cl)cc1)C1CC1 + hydrogen atom, [H]	478
C-H	FCC(=Cc1ccc(Cl)cc1)[C]1CC1 + hydrogen atom, [H]	384
C-H	FCC(=Cc1ccc(Cl)cc1)C1[CH]C1 + hydrogen atom, [H]	453